# Calculated geometry (gas phase, Å, at the energy minimum)

19
C6H8N2O3
H 2.7677 -2.1754 0.3566
C -2.3024 1.2167 -0.6981
H 0.9396 -0.8729 -0.5126
H -3.8484 -0.1989 -1.0011
C 1.0881 1.2387 -0.7788
N -2.1492 -1.8360 1.0892
C -3.2685 0.1723 -0.1570
C 1.3816 -0.0058 -0.0075
H 1.9190 1.8324 -1.1381
H 4.2311 -1.2942 0.8522
O -1.0305 0.7910 -0.5360
N -0.0627 1.7001 -1.0703
H 2.7602 -1.2092 1.8486
O -2.6618 2.2392 -1.1911
H -3.9610 0.6817 0.5101
H 0.9156 0.0538 0.9833
C 3.1467 -1.2642 0.8273
O 2.7776 -0.1203 0.0860
C -2.6427 -0.9490 0.5374
SMILES: COC/C=N\OC(=O)CC#N

22
C6H10N2O4
C -1.1855 2.6985 2.7557
C 0.6249 -3.3498 -2.1928
H -2.5968 4.0605 2.2792
N 0.4103 -0.0919 -0.8222
H 0.8361 -4.4132 -2.2420
H 2.6227 -0.8708 -2.8373
H -0.1150 -3.0884 -2.9535
H -2.5246 2.6815 1.2084
N -2.2541 3.1432 2.0607
C -0.7167 0.9783 0.8917
O -0.6925 3.2908 3.6951
C -0.6421 1.3299 2.3547
H -1.2355 0.5827 2.8867
C 1.6942 -1.2783 -2.4395
H 0.3776 1.2611 2.7177
H 2.2067 -0.9556 -0.2794
O -1.6272 1.2142 0.1491
H 0.8639 -0.9674 -3.0793
O 0.4162 0.3118 0.5422
H 0.2153 -3.1082 -1.2094
C 1.4735 -0.7504 -1.0551
O 1.8486 -2.6786 -2.4310
SMILES: COC/C=N/OC(=O)CC(N)=O

22
C7H10N2O3
C 0.9082 0.8197 -1.2571
H 1.6666 4.1425 -1.6133
C 1.8655 3.0768 -1.7112
N 4.2868 2.6372 -0.8166
H -0.1802 -2.0600 1.0731
H -2.7120 -4.1531 2.5058
C 0.8280 2.2868 -0.9194
C -2.0159 -3.7655 1.7691
C 3.2249 2.8246 -1.2322
H 1.8181 2.8150 -2.7663
O 0.1338 -0.0433 -0.5344
C -1.2207 -1.7617 0.8979
H -1.0063 -4.1125 2.0050
N -0.7203 0.6044 0.3981
H -2.2931 -4.1343 0.7778
H -0.1760 2.6378 -1.1543
H -2.0466 0.0965 1.7935
O -2.0913 -2.3570 1.8250
C -1.3531 -0.2839 1.0549
H 0.9529 2.4244 0.1520
H -1.4675 -2.0513 -0.1303
O 1.5983 0.3569 -2.1172
SMILES: COC/C=N\OC(=O)CCC#N

21
C6H10ClNO3
O -1.7293 -0.8284 -3.3316
C 1.4721 -0.1951 2.5635
O 0.0216 -0.4676 0.7530
H -1.1092 1.0889 -3.8168
C 2.0743 0.8190 3.5104
H -0.4036 -0.2584 -4.7399
Cl 3.1645 -0.0011 4.6601
H 0.1380 0.0636 -3.0791
H 2.2519 -0.7220 2.0138
H 0.9085 -0.9514 3.1093
H 1.3116 1.3251 4.0918
O 0.3338 1.6538 1.5181
H 2.6613 1.5606 2.9799
C 0.5558 0.4821 1.5772
C -1.2681 -0.8429 -0.9775
C -0.7201 0.0695 -3.7550
N -0.8782 0.0825 -0.1964
H -2.4926 0.5659 -1.9918
H -3.1490 -1.0850 -1.9361
H -0.9021 -1.8628 -0.8912
C -2.2413 -0.4961 -2.0617
SMILES: COC/C=N/OC(=O)CCCl

30
C11H12N2O5
C 3.9477 3.3709 -3.9240
H -0.0640 0.8376 1.3367
O -0.7506 -0.6452 -1.3088
C -2.2617 -0.4039 2.0476
H 3.0298 3.8256 -4.3065
H 0.9368 -0.5784 1.2795
H 1.8206 2.5903 -2.6457
H -0.3127 -2.8698 0.7909
H 3.4628 2.4650 -0.2002
N 1.8871 1.2482 -0.1950
N -4.4017 -3.3507 2.8231
H 2.9321 1.2332 -2.8108
H -2.2812 0.6702 2.1721
H -2.2140 -4.2424 1.6164
H 4.1578 2.4643 -4.4979
O -5.3353 -2.7697 3.3572
C -3.3301 -1.1635 2.5071
O 1.0002 0.6621 -1.1359
H 4.7706 4.0689 -4.0386
C -3.2810 -2.5363 2.3376
C -1.1536 -2.3934 1.2759
C -1.1682 -1.0068 1.4316
C 0.0125 -0.1003 -0.5685
O -4.3327 -4.5608 2.6651
O 3.8333 3.0837 -2.5468
C 2.7797 2.1898 -2.2968
C -0.0185 -0.1760 0.9418
H -4.1843 -0.7137 2.9872
C -2.2085 -3.1700 1.7276
C 2.7273 1.9709 -0.8219
SMILES: COC/C=N\OC(=O)Cc1ccc([N+](=O)[O-])cc1

27
C8H15NO3
H -1.0376 3.9019 -0.4532
C -2.1263 3.3342 -2.6927
C -1.8716 3.1967 -0.3798
C -1.6010 2.1969 0.7192
H 1.8966 -2.9339 2.9031
H -3.0090 3.9753 -2.6043
O -0.3204 0.2345 0.8125
H 0.9793 -4.1088 1.9549
H 2.8200 -4.0713 -0.5414
C 1.9717 -3.3882 -0.5386
C 1.9474 -2.5823 0.7585
C 0.7691 -1.6644 0.7590
H -0.2357 -2.0852 0.7310
C -0.2406 1.5678 0.5378
H -2.7876 3.7593 -0.1673
H 2.8416 -1.9611 0.8160
H 2.0518 -2.7352 -1.4057
N 0.9512 -0.4057 0.7872
H -1.5948 2.7031 1.6859
H -2.2248 2.7110 -3.5763
O 0.7530 2.1489 0.2196
H -1.2402 3.9672 -2.7937
O -2.0093 2.4751 -1.5827
H 2.7400 -4.1804 1.9779
H -2.3722 1.4308 0.7390
H 1.0624 -3.9829 -0.6409
C 1.8868 -3.5032 1.9750
SMILES: COCCC(=O)O/N=C/C(C)C